Calculated heats of reaction (isolated molecules, 298.15 K, machine-learned potential, ±0.03 eV):

reaction	type	reaction enthalpy (eV)
CS(=O)N1CC1O + ClCl ⇌ CS(=O)N1CC1(O)Cl + Cl	chlorination of a saturated carbon	-1.253
CS(=O)N1CC1O ⇌ CS(=O)N1C=C1 + O	loss of water	2.190
COC1NC1C(=O)O ⇌ COC1CN1 + O=C=O	loss of carbon dioxide	-0.129
COC1NC1C(=O)O + ClCl ⇌ O=C(O)C1NC1OCCl + Cl	chlorination of a saturated carbon	-1.308
NC=CC=CC1CC1 + C=C ⇌ NC1C=CC(C2CC2)CC1	Diels-Alder reaction with ethylene	-1.527
NC=CC=CC1CC1 + C=CC=C ⇌ NC1CC=CCC1C=CC1CC1	Diels-Alder reaction with 1,3-butadiene	-1.403
NNC(S)C(=O)O + CO ⇌ COC(=O)C(S)NN + O	esterification with methanol	-0.236
NNC(S)C(=O)O + C ⇌ CC(=O)O + NNCS	exchange of groups with methane	0.032
COOC=CCC(=O)O + Cl ⇌ COOCC(Cl)CC(=O)O	addition of hydrogen chloride to the C=C bond	-0.595
COOC=CCC(=O)O + [H][H] ⇌ COOCCCC(=O)O	hydrogenation of the C=C bond	-1.270
C#Cc1cncc(N)c1 + O[N+](=O)[O-] ⇌ C#Cc1cnc([N+](=O)[O-])c(N)c1 + O	nitration of the aromatic ring with nitric acid	-1.314
C#Cc1cncc(N)c1 + C ⇌ C#C + Cc1cncc(N)c1	exchange of groups with methane	0.329